Computed conformers (gas phase, atoms numbered as in the SMILES, hydrogens last, ±0.4 kJ/mol)

COc1ccc(CN=C=S)cc1:

conformer	shape	relative energy (kJ/mol)
1	C1-O2-C3-C4 0°; C5-C6-C7-N8 111°; C6-C7-N8-C9 28°	0.0
2	C1-O2-C3-C4 -180°; C5-C6-C7-N8 96°; C6-C7-N8-C9 28°	0.2
3	C1-O2-C3-C4 0°; C5-C6-C7-N8 88°; C6-C7-N8-C9 -17°	0.3
4	C1-O2-C3-C4 0°; C5-C6-C7-N8 143°; C6-C7-N8-C9 175°	3.9
5	C1-O2-C3-C4 0°; C5-C6-C7-N8 -118°; C6-C7-N8-C9 173°	4.2

CS(=O)(=O)CN=C=S:

conformer	shape	relative energy (kJ/mol)
1	C1-S2-C5-N6 61°; S2-C5-N6-C7 47°	0.0
2	C1-S2-C5-N6 -172°; S2-C5-N6-C7 55°	11.9
3	C1-S2-C5-N6 -180°; S2-C5-N6-C7 180°	18.6

Cc1ccc(CN=C=S)cc1:

conformer	shape	relative energy (kJ/mol)
1	C4-C5-C6-N7 103°; C5-C6-N7-C8 18°	0.0
2	C4-C5-C6-N7 89°; C5-C6-N7-C8 179°	4.6